**Computed bond strengths of C1CC2CSCC2C1 (gas phase, 298.15 K, from a machine-learned potential, ±0.5 kcal/mol)**

bond	radicals formed	bond dissociation enthalpy (kcal/mol)
C-H	[CH]1CCC2CSCC12 + hydrogen atom, [H]	98.6
C-H	[CH]1CC2CSCC2C1 + hydrogen atom, [H]	98.2
C-H	C1C[C]2CSCC2C1 + hydrogen atom, [H]	97.3
C-H	[CH]1SCC2CCCC12 + hydrogen atom, [H]	92.6